**Calculated acidities (isolated molecules, 298.15 K, machine-learned potential, ±2 kJ/mol)**

**C=CCCC(CCl)=NO**

| ion formed | atom | deprotonation enthalpy (kJ/mol) |
| --- | --- | --- |
| C=CCCC(CCl)=N[O-] | O | 1465 |

**CC#CC(CCC#N)=NO**

| ion formed | atom | deprotonation enthalpy (kJ/mol) |
| --- | --- | --- |
| CC#CC(CCC#N)=N[O-] | O | 1442 |
| CC#CC(C[CH-]C#N)=NO | C | 1536 |

**CC#CCC(=NO)C(C)C**

| ion formed | atom | deprotonation enthalpy (kJ/mol) |
| --- | --- | --- |
| CC#CCC(=N[O-])C(C)C | O | 1511 |